**Deprotonation enthalpies of C#Cc1ccc2ccc(OC(C)=O)nc2c1, calculated (isolated molecules, 298.15 K, from a machine-learned potential, ±3 kJ/mol)**

ion formed: atom | deprotonation enthalpy (kJ/mol)
C#Cc1ccc2ccc(OC([CH2-])=O)nc2c1: C | 1483.1
[C-]#Cc1ccc2ccc(OC(C)=O)nc2c1: C | 1523.8